## Star of single atoms of B, B20, calculated

Start (Å):
B -0.48 4.01 -0.01
B -0.96 2.53 -0.14
B -1.56 1.04 -0.10
B -1.99 -0.59 0.01
B -2.39 -2.06 -0.06
B -2.91 -3.57 0.00
B -1.41 -3.14 0.01
B -0.19 -2.26 0.06
B 1.09 -1.15 -0.11
B 2.47 -0.31 -0.02
B 3.81 0.60 -0.06
B 5.05 1.51 0.11
B 2.41 1.65 0.01
B 0.82 1.67 0.12
B -2.38 1.69 0.00
B -3.92 1.72 -0.05
B -3.80 0.49 0.01
B 1.41 -3.19 0.02
B 2.73 -4.06 -0.06
B 2.36 -2.10 -0.08

Relaxed: B20
Energy released: 678 kcal/mol, ±2%

Relaxed positions (Å):
B (1.21, 2.82, -0.61); B (-0.29, 2.67, -0.39); B (-0.92, 1.20, 0.19); B (-2.49, -0.53, 0.62); B (-2.23, -2.07, 0.45); B (-2.91, -3.54, 0.10); B (-1.36, -3.37, -0.09); B (-0.62, -1.91, 0.16); B (0.96, -1.66, -0.14); B (3.57, -0.68, 0.23); B (3.43, 0.80, 0.24); B (2.37, 1.85, -0.23); B (1.93, -0.09, 0.01); B (0.68, 1.26, -0.10); B (-1.93, 2.50, -0.02); B (-3.49, 2.36, 0.17); B (-2.54, 1.04, 0.49); B (0.28, -3.22, -0.46); B (1.78, -3.07, -0.69); B (2.73, -1.91, -0.28)

---

## Tree of single atoms of H and N, H6N6

Start (Å):
N 0.00 -0.06 -0.01
H 0.04 0.94 0.06
N -0.01 1.99 -0.11
H -0.01 2.96 -0.04
N 0.05 3.91 -0.00
H 0.11 4.90 -0.18
N -2.11 2.18 -0.14
H -1.05 1.75 0.07
N 1.04 1.64 0.05
H 2.11 2.15 -0.02
N -1.39 3.82 0.01
H 1.38 3.82 -0.11

Relaxed: H3N3, H2N2 and HN
Energy released: 458 kcal/mol, ±2%

Relaxed positions (Å):
N -0.56 0.74 1.18
H 0.29 0.59 0.61
N 1.49 1.55 -1.15
H 1.00 2.32 -1.63
N -1.31 3.84 1.41
H -1.76 4.57 1.93
N -0.92 3.26 -0.70
H -1.05 2.33 -0.26
N 2.70 1.50 -1.43
H 2.97 2.25 -2.10
N -1.08 4.18 0.12
H -1.59 2.88 1.59

Heated to 2200 K, 1.5 ps at each temperature: 2 H3N3